Bond lengths and angles of C(=C/[C@H]1CCCCCS1)/[C@H]1Cc2occc2N1, computed (isolated molecules, atoms numbered as in the SMILES, hydrogens last)

bond	length (Å)
C1=C2	1.337
C2-C3	1.499
C3-C4	1.526
C4-C5	1.529
C5-C6	1.533
C6-C7	1.527
C7-C8	1.526
C8-S9	1.812
C1-C10	1.507
C10-C11	1.582
C11-C12	1.483
C12:O13	1.358
O13:C14	1.368
C14:C15	1.364
C15:C16	1.430
C16-N17	1.407
S9-C3	1.830
N17-C10	1.506
C16:C12	1.345
C1-H18	1.083
C2-H19	1.085
C3-H20	1.091
C4-H21	1.095
C4-H22	1.094
C5-H23	1.091
C5-H24	1.094
C6-H25	1.091
C6-H26	1.091
C7-H27	1.091
C7-H28	1.094
C8-H29	1.091
C8-H30	1.090
C10-H31	1.088
C11-H32	1.093
C11-H33	1.089
C14-H34	1.074
C15-H35	1.075
N17-H36	1.015

angle	value (degrees)
C2-C1-C10	125.5
C1-C2-C3	125.8
C2-C3-C4	110.4
C2-C3-S9	107.0
C4-C3-S9	114.7
C3-C4-C5	116.5
C4-C5-C6	114.3
C5-C6-C7	115.4
C6-C7-C8	115.2
C7-C8-S9	115.3
C8-S9-C3	99.1
C1-C10-C11	113.8
C1-C10-N17	111.9
C11-C10-N17	108.6